**Calculated geometry and vibrations (isolated molecules, Å, at the energy minimum)**

COC(=O)[C@@H](O)[C@@H]1CC[C@@](N)(OC)C1, C9H17NO4:

31
COC(=O)[C@@H](O)[C@@H]1CC[C@@](N)(OC)C1 C9H17NO4
C -1.1583 -1.0241 0.6801
H -1.2104 -0.3861 2.4884
H -1.2535 2.9420 -2.5173
C 0.1282 -4.4339 1.2582
C -0.4268 3.5395 -2.1231
C 0.4441 1.8095 -0.7447
H -0.4161 1.9135 1.1073
H -1.6195 1.0900 -0.7178
H 1.1486 0.0027 1.2432
H -2.0955 -1.3178 0.1973
O -1.4154 -0.0080 1.6232
H 1.0641 -4.1999 1.7578
C -0.6229 -2.2362 1.4136
O -0.3868 -3.2646 0.6034
H -0.7766 4.1012 -1.2586
H -0.5885 -4.7979 1.9890
H 0.2814 -5.1625 0.4715
C 1.7077 0.9611 -0.6034
H -0.6811 0.6390 -2.1450
N 0.0719 2.5207 0.4615
H -0.1074 -1.3380 -1.1327
C 1.2286 -0.2514 0.1847
O 0.6829 2.7265 -1.7922
H 2.5129 1.5141 -0.1208
C -0.6392 0.7652 -1.0640
O -0.4340 -2.2497 2.6068
H 1.8951 -1.1085 0.0991
C -0.1745 -0.5461 -0.3871
H 2.0413 0.6699 -1.6007
H 0.8859 2.9083 0.9194
H -0.0863 4.2215 -2.8969

Vibrational wavenumbers, cm⁻¹: 45, 61, 70, 102, 120, 147, 155, 172, 181, 238, 248, 280, 308, 328, 370, 388, 404, 441, 457, 470, 504, 582, 596, 661, 680, 788, 796, 814, 836, 870, 928, 947, 990, 999, 1011, 1032, 1044, 1072, 1093, 1111, 1136, 1184, 1186, 1189, 1198, 1221, 1225, 1230, 1263, 1293, 1298, 1308, 1320, 1326, 1347, 1356, 1373, 1390, 1450, 1468, 1486, 1487, 1494, 1498, 1500, 1508, 1510, 1527, 1665, 1781, 3015, 3028, 3050, 3051, 3063, 3070, 3076, 3096, 3101, 3112, 3120, 3142, 3154, 3187, 3501, 3596, 3730
Zero-point energy: 704 kJ/mol
Entropy at 298.15 K (vibrations below 60 cm^-1 counted as 60): 507.2 J/(mol K)
Rotational constants (GHz): 1.683, 0.347, 0.330

COC(=O)[C@@H](O)[C@@H]1CC[C@](N)(OC)C1, C9H17NO4:

31
COC(=O)[C@@H](O)[C@@H]1CC[C@](N)(OC)C1 C9H17NO4
H -0.5581 1.0659 1.7940
H -2.9293 1.4053 2.2553
C -1.5577 -1.1916 -0.4922
C -1.6982 -0.5909 0.9005
H 0.5031 -1.8638 -0.6720
N -1.1286 -1.5008 1.8686
H 0.0110 -0.7279 -1.9234
H -1.8571 -2.2389 -0.5078
H -2.2170 -0.6375 -1.1583
C 4.3172 -0.1897 -1.5096
O -3.0803 -0.3183 1.1039
H 5.0003 -0.5554 -0.7526
O 2.2819 0.8982 -2.7640
C 1.0431 1.3357 -0.7590
H -1.0779 -1.0851 2.7887
H -4.4548 0.5060 2.3201
H 1.1574 -0.1804 0.7259
H -1.3661 1.4179 0.2533
H -1.6906 -2.3398 1.9302
H 4.0025 -0.9951 -2.1675
C -3.3740 0.4074 2.2753
H 1.4126 2.0901 -0.0565
O 3.1884 0.3269 -0.7905
C -0.8229 0.6590 0.8171
O 0.1178 1.9262 -1.6382
H 4.7782 0.5969 -2.1004
H -3.0377 -0.1129 3.1768
H 0.4882 1.8321 -2.5244
C 0.4072 0.1928 0.0307
C -0.0879 -0.9710 -0.8657
C 2.2292 0.8386 -1.5584

Vibrational wavenumbers, cm⁻¹: 30, 45, 63, 76, 95, 141, 153, 182, 202, 223, 235, 248, 296, 333, 370, 387, 397, 412, 447, 459, 498, 576, 607, 638, 686, 768, 803, 821, 843, 858, 931, 947, 995, 1007, 1019, 1039, 1049, 1060, 1093, 1115, 1144, 1170, 1182, 1186, 1202, 1221, 1224, 1246, 1256, 1288, 1304, 1311, 1327, 1336, 1350, 1369, 1380, 1392, 1450, 1476, 1484, 1486, 1492, 1497, 1506, 1508, 1511, 1516, 1658, 1781, 3003, 3021, 3050, 3061, 3063, 3069, 3070, 3086, 3106, 3112, 3126, 3137, 3153, 3186, 3506, 3598, 3747
Zero-point energy: 703 kJ/mol
Entropy at 298.15 K (vibrations below 60 cm^-1 counted as 60): 514.9 J/(mol K)
Rotational constants (GHz): 1.551, 0.342, 0.321